Reaction enthalpies from bond strengths (computed, isolated molecules, 298.15 K, bond dissociation enthalpies in kJ/mol, from a machine-learned potential, ±3 kJ/mol)

NNC1(NCCNCCO)CSCc2sc(N)nc21 + water (O) -> hydrogen peroxide (OO) + CCNCCNC1(NN)CSCc2sc(N)nc21: ΔH 283.1 kJ/mol
  broken: O-C in NNC1(NCCNCCO)CSCc2sc(N)nc21 421.4, O-H in water (O) 496.4
  formed: O-O in hydrogen peroxide (OO) 209.5, C-H in CCNCCNC1(NN)CSCc2sc(N)nc21 425.2